## Conformers, computed (gas phase, atoms numbered as in the SMILES, hydrogens last, ±0.1 kcal/mol)

### C[C@@H](c1c(/C=N/O)cccc1P(C)C)n1nnc2c1SCC2

conformer: shape | relative energy (kcal/mol)
1: C1-C2-C3-C4 77°; C3-C4-C5-N6 143°; C5-N6-O7-H28 179°; C10-C11-P12-C13 96°; C1-C2-N15-N16 170° | 0.00
2: C1-C2-C3-C4 74°; C3-C4-C5-N6 163°; C5-N6-O7-H28 180°; C10-C11-P12-C13 -48°; C1-C2-N15-N16 10° | 0.12
3: C1-C2-C3-C4 79°; C3-C4-C5-N6 -25°; C5-N6-O7-H28 -171°; C10-C11-P12-C13 96°; C1-C2-N15-N16 175° | 0.51
4: C1-C2-C3-C4 -103°; C3-C4-C5-N6 27°; C5-N6-O7-H28 -179°; C10-C11-P12-C13 -67°; C1-C2-N15-N16 178° | 1.23

### C[C@@H](c1c(/C=N\O)cccc1P(C)C)n1nnc2c1SCC2

1: C1-C2-C3-C4 81°; C3-C4-C5-N6 132°; C5-N6-O7-H28 180°; C10-C11-P12-C13 -43°; C1-C2-N15-N16 1° | 0.00
2: C1-C2-C3-C4 79°; C3-C4-C5-N6 128°; C5-N6-O7-H28 -174°; C10-C11-P12-C13 -6°; C1-C2-N15-N16 171° | 0.26

### C[C@@H](c1c(NO)n[nH]c1F)[C@@]12CCC[C@@]1(C(=O)O)CNCC2

1: C1-C2-C3-C4 -99°; C3-C4-N5-O6 73°; C4-N5-O6-H28 -133°; C1-C2-C11-C12 -33°; C14-C15-C16-O17 -27°; C2 on C11 axial; C12 on C11 equatorial; C14 on C15 equatorial; C16 on C15 axial; hydrogen bond O18-H···N20 1.66 Å | 0.00
2: C1-C2-C3-C4 -77°; C3-C4-N5-O6 -71°; C4-N5-O6-H28 132°; C1-C2-C11-C12 -43°; C14-C15-C16-O17 118°; hydrogen bond N20-H···O17 2.27 Å | 3.54
3: C1-C2-C3-C4 68°; C3-C4-N5-O6 -178°; C4-N5-O6-H28 17°; C1-C2-C11-C12 -29°; C14-C15-C16-O17 -24°; C2 on C11 axial; C12 on C11 equatorial; C14 on C15 equatorial; C16 on C15 axial; hydrogen bond O6-H···N7 2.01 Å; hydrogen bond O18-H···N20 1.65 Å | 3.65
4: C1-C2-C3-C4 41°; C3-C4-N5-O6 -89°; C4-N5-O6-H28 126°; C1-C2-C11-C12 -63°; C14-C15-C16-O17 -86°; C2 on C11 axial; C12 on C11 equatorial; C14 on C15 equatorial; C16 on C15 axial | 3.95
5: C1-C2-C3-C4 -131°; C3-C4-N5-O6 68°; C4-N5-O6-H28 53°; C1-C2-C11-C12 -64°; C14-C15-C16-O17 -85°; C2 on C11 axial; C12 on C11 equatorial; C14 on C15 equatorial; C16 on C15 axial | 4.01

### C[C@@H](c1c(NO)n[nH]c1F)[C@@]12CCC[C@]1(C(=O)O)CNCC2

1: C1-C2-C3-C4 44°; C3-C4-N5-O6 -88°; C4-N5-O6-H28 121°; C1-C2-C11-C12 -54°; C14-C15-C16-O17 20°; C2 on C11 equatorial; C12 on C11 axial; C14 on C15 equatorial; C16 on C15 axial; hydrogen bond O18-H···N20 1.78 Å | 0.00
2: C1-C2-C3-C4 42°; C3-C4-N5-O6 -179°; C4-N5-O6-H28 17°; C1-C2-C11-C12 -55°; C14-C15-C16-O17 20°; C2 on C11 equatorial; C12 on C11 axial; C14 on C15 equatorial; C16 on C15 axial; hydrogen bond O6-H···N7 2.00 Å; hydrogen bond O18-H···N20 1.77 Å | 0.32
3: C1-C2-C3-C4 37°; C3-C4-N5-O6 174°; C4-N5-O6-H28 -9°; C1-C2-C11-C12 -60°; C14-C15-C16-O17 18°; C2 on C11 equatorial; C12 on C11 axial; C14 on C15 equatorial; C16 on C15 axial; hydrogen bond O6-H···N7 1.97 Å; hydrogen bond O18-H···N20 1.77 Å | 2.52
4: C1-C2-C3-C4 -121°; C3-C4-N5-O6 172°; C4-N5-O6-H28 21°; C1-C2-C11-C12 72°; C14-C15-C16-O17 -179°; C2 on C11 equatorial; C12 on C11 axial; C14 on C15 equatorial; C16 on C15 axial; hydrogen bond O6-H···N7 2.02 Å; hydrogen bond N20-H···O17 2.28 Å | 2.64
5: C1-C2-C3-C4 42°; C3-C4-N5-O6 -154°; C4-N5-O6-H28 -98°; C1-C2-C11-C12 -66°; C14-C15-C16-O17 165°; C2 on C11 equatorial; C12 on C11 axial; C14 on C15 equatorial; C16 on C15 axial | 4.78

### C[C@@H](c1c(NO)n[nH]c1F)[C@]12CCC[C@@]1(C(=O)O)CNCC2

1: C1-C2-C3-C4 -126°; C3-C4-N5-O6 58°; C4-N5-O6-H28 -118°; C1-C2-C11-C12 -110°; C14-C15-C16-O17 138°; C2 on C11 axial; C12 on C11 equatorial; C14 on C15 axial; C16 on C15 equatorial; hydrogen bond O6-H···O17 1.88 Å | 0.00
2: C1-C2-C3-C4 -134°; C3-C4-N5-O6 63°; C4-N5-O6-H28 -121°; C1-C2-C11-C12 -71°; C14-C15-C16-O17 -148°; C2 on C11 equatorial; C12 on C11 axial; C14 on C15 equatorial; C16 on C15 axial; hydrogen bond O6-H···O17 2.02 Å | 1.19
3: C1-C2-C3-C4 -134°; C3-C4-N5-O6 68°; C4-N5-O6-H28 -133°; C1-C2-C11-C12 62°; C14-C15-C16-O17 -179°; C2 on C11 equatorial; C12 on C11 axial; C14 on C15 equatorial; C16 on C15 axial | 4.11
4: C1-C2-C3-C4 -127°; C3-C4-N5-O6 -178°; C4-N5-O6-H28 16°; C1-C2-C11-C12 -169°; C14-C15-C16-O17 -18°; C2 on C11 equatorial; C12 on C11 axial; C14 on C15 equatorial; C16 on C15 axial; hydrogen bond O6-H···N7 2.03 Å | 5.24
5: C1-C2-C3-C4 -130°; C3-C4-N5-O6 69°; C4-N5-O6-H28 -132°; C1-C2-C11-C12 65°; C14-C15-C16-O17 130°; C2 on C11 axial; C12 on C11 equatorial; C14 on C15 axial; C16 on C15 equatorial | 5.28

### C[C@@H](c1c(NO)n[nH]c1F)[C@]12CCC[C@]1(C(=O)O)CNCC2

1: C1-C2-C3-C4 -125°; C3-C4-N5-O6 -178°; C4-N5-O6-H28 -20°; C1-C2-C11-C12 -78°; C14-C15-C16-O17 28°; C2 on C11 axial; C12 on C11 equatorial; C14 on C15 equatorial; C16 on C15 axial; hydrogen bond O6-H···N7 2.03 Å; hydrogen bond O18-H···N20 1.66 Å | 0.00
2: C1-C2-C3-C4 42°; C3-C4-N5-O6 -175°; C4-N5-O6-H28 -22°; C1-C2-C11-C12 -78°; C14-C15-C16-O17 27°; C2 on C11 axial; C12 on C11 equatorial; C14 on C15 equatorial; C16 on C15 axial; hydrogen bond O6-H···N7 2.02 Å; hydrogen bond O18-H···N20 1.66 Å | 0.36
3: C1-C2-C3-C4 42°; C3-C4-N5-O6 -178°; C4-N5-O6-H28 16°; C1-C2-C11-C12 -79°; C14-C15-C16-O17 28°; C2 on C11 axial; C12 on C11 equatorial; C14 on C15 equatorial; C16 on C15 axial; hydrogen bond O6-H···N7 2.00 Å; hydrogen bond O18-H···N20 1.67 Å | 0.53
4: C1-C2-C3-C4 -125°; C3-C4-N5-O6 68°; C4-N5-O6-H28 53°; C1-C2-C11-C12 -78°; C14-C15-C16-O17 95°; C2 on C11 axial; C12 on C11 equatorial; C14 on C15 equatorial; C16 on C15 axial | 0.89
5: C1-C2-C3-C4 -124°; C3-C4-N5-O6 50°; C4-N5-O6-H28 -100°; C1-C2-C11-C12 -55°; C14-C15-C16-O17 -137°; hydrogen bond O6-H···N20 1.93 Å | 1.99